Conformers (calculated, gas phase, atoms numbered as in the SMILES, hydrogens last, ±0.4 kJ/mol):

C1C[C@@H]2CCN[C@@]23OCC[C@H]3N1

conformer  shape                                                                       relative energy (kJ/mol)
1          C4 on C3 axial; N6 on C7 equatorial; O8 on C7 axial; C10 on C11 equatorial  0.00
2          differs in other angles                                                     3.79
3          C4 on C3 axial; N6 on C7 equatorial; O8 on C7 axial; C10 on C11 equatorial  7.66
4          differs in other angles                                                     14.07

C1C[C@@H]2CCN[C@]23OCC[C@H]3N1

conformer  shape                    relative energy (kJ/mol)
1          differs in other angles  0.00
2          differs in other angles  10.10
3          differs in other angles  13.23

C1C[C@@H]2CCN[C@@H]2C1

conformer  shape                    relative energy (kJ/mol)
1          differs in other angles  0.00
2          differs in other angles  2.90
3          differs in other angles  7.64

C1C[C@@H]2CCNC[C@]23CC[C@@H]3C1

conformer  shape                                                                                                                                  relative energy (kJ/mol)
1          C4 on C3 equatorial; C7 on C8 equatorial; C9 on C8 axial; C10 on C11 axial; C2 on C3 equatorial; C9 on C8 axial; C11 on C8 equatorial  0.00
2          differs in other angles                                                                                                                24.17
3          differs in other angles                                                                                                                29.24